Reaction enthalpies from bond strengths (calculated, gas phase, 298.15 K, bond dissociation enthalpies in kJ/mol, ±3 kJ/mol)

C#CC1C(=O)NC1c1ccc(C(F)(F)F)cc1 + hydrogen sulfide (S) → mercaptoacetylene (C#CS) + O=C1CC(c2ccc(C(F)(F)F)cc2)N1
Broken: C-C in C#CC1C(=O)NC1c1ccc(C(F)(F)F)cc1 521, S-H in hydrogen sulfide (S) 380
Formed: C-S in mercaptoacetylene (C#CS) 450, C-H in O=C1CC(c2ccc(C(F)(F)F)cc2)N1 424
ΔH = 901 - 874 = 27 kJ/mol